**Isomers, computed (gas phase, 298.15 K)**

**C8H17O2P (±0.2 kcal/mol)**

isomer: ΔH relative to the lowest isomer listed (kcal/mol)
- CP(C)C[C@H](O)[C@@H](O)C1CC1: 0.0
- CP(C)C[C@H](O)[C@H](O)C1CC1: 1.0

**C8H9NOS (±0.5 kcal/mol)**

- CSc1ccccc1C(N)=O: 0.0
- CC(=O)SCc1ccncc1: 10.6
- CC(=O)N/C=C\c1cccs1: 13.3
- c1nc2c(s1)C[C@H]1CCO[C@@H]21: 24.9
- CC(=S)OCc1ccncc1: 25.6

**C13H16ClNO4 (±0.3 kcal/mol)**

- O=C(O)[C@H]1C[C@@](Cl)(COc2ccccn2)CC[C@H]1O: 0.0
- O=C(O)[C@H]1C[C@@](Cl)(COc2ccccn2)CC[C@@H]1O: 1.0
- O=C(O)[C@H]1C[C@](Cl)(COc2ccccn2)CC[C@@H]1O: 2.7
- O=C(O)[C@H]1C[C@](Cl)(COc2ccccn2)CC[C@H]1O: 2.8

**C7H12OS (±0.19 kcal/mol)**

- CCC/C=C/C(=O)CS: 0.0
- CCC/C=C\C(=O)CS: 1.6

**C12H16O (±0.6 kcal/mol)**

- CC(C)(C)CC(=O)c1ccccc1: 0.0
- CC(=O)CC[C@H](C)c1ccccc1: 0.6
- CC(=O)C[C@H](C)Cc1ccccc1: 0.7
- CC(=O)[C@H](C)CCc1ccccc1: 1.2
- CC(C)CC(=O)Cc1ccccc1: 1.5
- CC(C)(CC=O)Cc1ccccc1: 6.5
- CC(C)(C=O)CCc1ccccc1: 6.8
- C[C@H](CCC=O)Cc1ccccc1: 8.6
- C[C@H](C=O)CCCc1ccccc1: 8.9
- C=C(C)[C@H](O)CCc1ccccc1: 16.5
- O[C@H](CC1CCC1)c1ccccc1: 23.9
- O[C@H](Cc1ccccc1)CC1CC1: 24.4

**C3H4BrClO (±0.16 kcal/mol)**

- O/C(=C\Cl)CBr: 0.0
- O/C(=C/Cl)CBr: 3.0